Vibrations (computed, gas phase, harmonic)

COC/C=C/C(C=O)C=O, C7H10O3

Harmonic vibrations (cm^-1): 39, 46, 58, 78, 106, 135, 207, 217, 239, 261, 343, 373, 416, 517, 649, 712, 783, 849, 918, 985, 1004, 1015, 1046, 1082, 1093, 1119, 1176, 1188, 1233, 1259, 1272, 1287, 1333, 1348, 1408, 1418, 1425, 1482, 1502, 1506, 1522, 1710, 1768, 1784, 2946, 2965, 2972, 2989, 3000, 3058, 3068, 3146, 3149, 3203
Zero-point energy: 421.1 kJ/mol
Entropy at 298.15 K (vibrations below 60 cm^-1 counted as 60): 452.8 J/(mol K)
Rotational constants (GHz): 2.449, 0.585, 0.504

CN(C)c1cccc(NCC(C)(C)C)c1, C13H22N2

Harmonic vibrations (cm^-1): 29, 37, 60, 75, 128, 134, 170, 183, 200, 219, 243, 254, 266, 275, 291, 318, 342, 376, 410, 416, 436, 455, 465, 504, 552, 567, 617, 640, 695, 731, 765, 778, 829, 843, 921, 943, 949, 956, 961, 964, 972, 1002, 1024, 1052, 1080, 1086, 1113, 1133, 1146, 1158, 1189, 1197, 1225, 1253, 1272, 1288, 1297, 1328, 1333, 1365, 1380, 1394, 1404, 1405, 1433, 1448, 1468, 1485, 1489, 1490, 1492, 1495, 1501, 1506, 1510, 1517, 1521, 1527, 1528, 1538, 1557, 1637, 1659, 2950, 2979, 2985, 3023, 3025, 3031, 3041, 3085, 3090, 3096, 3100, 3102, 3103, 3108, 3119, 3131, 3140, 3172, 3190, 3232, 3244, 3602
Zero-point energy: 870.0 kJ/mol
Entropy at 298.15 K (vibrations below 60 cm^-1 counted as 60): 537.9 J/(mol K)
Rotational constants (GHz): 1.122, 0.279, 0.236

N#CC[C@@H]1CC[C@@H](c2ccncc2)C1=O, C12H12N2O

Harmonic vibrations (cm^-1): 26, 32, 65, 94, 115, 162, 223, 250, 263, 313, 359, 366, 386, 418, 497, 521, 552, 613, 629, 677, 712, 734, 767, 821, 858, 866, 884, 906, 930, 958, 980, 992, 1004, 1010, 1016, 1069, 1096, 1106, 1126, 1152, 1172, 1187, 1229, 1243, 1248, 1265, 1287, 1298, 1315, 1333, 1352, 1358, 1376, 1387, 1444, 1471, 1503, 1513, 1534, 1605, 1647, 1803, 2298, 2996, 3032, 3046, 3053, 3071, 3116, 3121, 3122, 3171, 3178, 3205, 3216
Zero-point energy: 572.7 kJ/mol
Entropy at 298.15 K (vibrations below 60 cm^-1 counted as 60): 473.7 J/(mol K)
Rotational constants (GHz): 1.505, 0.333, 0.301

N#CC[C@@H]1CC[C@H](c2ccncc2)C1=O, C12H12N2O

Harmonic vibrations (cm^-1): 34, 43, 64, 89, 119, 139, 211, 241, 265, 307, 343, 367, 384, 425, 509, 567, 578, 602, 630, 674, 694, 756, 780, 826, 844, 874, 882, 888, 935, 954, 979, 990, 1006, 1009, 1024, 1083, 1090, 1094, 1111, 1139, 1162, 1206, 1213, 1235, 1245, 1262, 1284, 1305, 1319, 1326, 1349, 1357, 1377, 1388, 1448, 1472, 1498, 1513, 1535, 1611, 1650, 1801, 2296, 3009, 3057, 3068, 3072, 3078, 3107, 3121, 3129, 3170, 3174, 3188, 3190
Zero-point energy: 572.8 kJ/mol
Entropy at 298.15 K (vibrations below 60 cm^-1 counted as 60): 474.8 J/(mol K)
Rotational constants (GHz): 1.195, 0.410, 0.371

NCC(=O)OCB(O)O, C3H8BNO4

Harmonic vibrations (cm^-1): 51, 83, 103, 109, 211, 289, 296, 347, 376, 434, 445, 537, 590, 651, 732, 774, 820, 840, 904, 938, 1013, 1018, 1038, 1070, 1129, 1166, 1261, 1278, 1318, 1340, 1408, 1409, 1452, 1470, 1496, 1651, 1809, 3040, 3082, 3137, 3148, 3518, 3598, 3606, 3859
Zero-point energy: 352.0 kJ/mol
Entropy at 298.15 K (vibrations below 60 cm^-1 counted as 60): 404.4 J/(mol K)
Rotational constants (GHz): 2.709, 1.114, 0.941